Conformers (calculated, gas phase, atoms numbered as in the SMILES, hydrogens last, from a machine-learned potential, ±0.004 eV):

O=C(/C=C/[C@@H](O)CCO)C(F)F

| conformer | shape | relative energy (eV) |
| --- | --- | --- |
| 1 | O1-C2-C3-C4 1°; C3-C4-C5-O6 -2°; C4-C5-O6-H16 84°; C4-C5-C7-C8 -63°; C5-C7-C8-O9 -61°; hydrogen bond O6-H···O9 1.96 Å | 0.000 |
| 2 | O1-C2-C3-C4 178°; C3-C4-C5-O6 130°; C4-C5-O6-H16 78°; C4-C5-C7-C8 -49°; C5-C7-C8-O9 -55°; hydrogen bond O6-H···O9 1.99 Å | 0.040 |
| 3 | O1-C2-C3-C4 -3°; C3-C4-C5-O6 131°; C4-C5-O6-H16 79°; C4-C5-C7-C8 -51°; C5-C7-C8-O9 -56°; hydrogen bond O6-H···O9 1.98 Å | 0.043 |
| 4 | O1-C2-C3-C4 -2°; C3-C4-C5-O6 -131°; C4-C5-O6-H16 57°; C4-C5-C7-C8 177°; C5-C7-C8-O9 70°; hydrogen bond O9-H···O6 2.05 Å | 0.079 |
| 5 | O1-C2-C3-C4 -1°; C3-C4-C5-O6 -1°; C4-C5-O6-H16 -164°; C4-C5-C7-C8 -169°; C5-C7-C8-O9 -46° | 0.105 |

O=C(/C=C\[C@@H](O)CCO)C(F)F

| conformer | shape | relative energy (eV) |
| --- | --- | --- |
| 1 | O1-C2-C3-C4 8°; C3-C4-C5-O6 160°; C4-C5-O6-H16 169°; C4-C5-C7-C8 166°; C5-C7-C8-O9 59°; hydrogen bond O6-H···O9 1.97 Å | 0.000 |
| 2 | O1-C2-C3-C4 -87°; C3-C4-C5-O6 -16°; C4-C5-O6-H16 106°; C4-C5-C7-C8 -62°; C5-C7-C8-O9 -63°; hydrogen bond O6-H···O9 1.88 Å; hydrogen bond O9-H···O1 2.06 Å | 0.055 |
| 3 | O1-C2-C3-C4 -16°; C3-C4-C5-O6 69°; C4-C5-O6-H16 -72°; C4-C5-C7-C8 -83°; C5-C7-C8-O9 48°; hydrogen bond O6-H···O1 1.96 Å | 0.070 |
| 4 | O1-C2-C3-C4 -14°; C3-C4-C5-O6 67°; C4-C5-O6-H16 -71°; C4-C5-C7-C8 -72°; C5-C7-C8-O9 71°; hydrogen bond O6-H···O1 1.95 Å | 0.094 |

NC(=O)N1CCCCCC[C@@H]1Sc1ccccc1

| conformer | shape | relative energy (eV) |
| --- | --- | --- |
| 1 | H19-N1-C2-O3 -151°; N1-C2-N4-C5 6°; C10-C11-S12-C13 -168°; C11-S12-C13-C14 127° | 0.000 |
| 2 | H19-N1-C2-O3 -15°; N1-C2-N4-C5 6°; C10-C11-S12-C13 -166°; C11-S12-C13-C14 114° | 0.000 |
| 3 | H19-N1-C2-O3 140°; N1-C2-N4-C5 170°; C10-C11-S12-C13 -80°; C11-S12-C13-C14 90° | 0.024 |
| 4 | H19-N1-C2-O3 10°; N1-C2-N4-C5 170°; C10-C11-S12-C13 65°; C11-S12-C13-C14 64° | 0.083 |
| 5 | H19-N1-C2-O3 -16°; N1-C2-N4-C5 -9°; C10-C11-S12-C13 89°; C11-S12-C13-C14 62° | 0.106 |

CO/C(COC(F)(F)F)=N/CCO

| conformer | shape | relative energy (eV) |
| --- | --- | --- |
| 1 | C1-O2-C3-C4 178°; O2-C3-C4-O5 130°; C3-C4-O5-C6 -83°; C4-O5-C6-F7 57°; C3-N10-C11-C12 -151°; hydrogen bond O13-H···N10 2.25 Å | 0.000 |
| 2 | C1-O2-C3-C4 -179°; O2-C3-C4-O5 -129°; C3-C4-O5-C6 83°; C4-O5-C6-F7 -57°; C3-N10-C11-C12 154° | 0.008 |
| 3 | C1-O2-C3-C4 -179°; O2-C3-C4-O5 103°; C3-C4-O5-C6 175°; C4-O5-C6-F7 59°; C3-N10-C11-C12 -99° | 0.021 |
| 4 | C1-O2-C3-C4 179°; O2-C3-C4-O5 121°; C3-C4-O5-C6 -77°; C4-O5-C6-F7 -180°; C3-N10-C11-C12 124° | 0.036 |
| 5 | C1-O2-C3-C4 179°; O2-C3-C4-O5 23°; C3-C4-O5-C6 87°; C4-O5-C6-F7 -53°; C3-N10-C11-C12 -176°; hydrogen bond O13-H···N10 2.28 Å | 0.046 |